Calculated bonds broken and formed (gas phase, 298.15 K, bond dissociation enthalpies in kJ/mol, machine-learned potential, ±2 kJ/mol)

CC(=O)Oc1cnc(Br)nc1 + S → Sc1cnc(Br)nc1 + CC(=O)O: ΔH -29.8 kJ/mol
  broken: C-O in CC(=O)Oc1cnc(Br)nc1 418.5, S-H in S 380.5
  formed: C-S in Sc1cnc(Br)nc1 371.5, O-H in CC(=O)O 457.3

CC(=O)Oc1cnc(C(C)(C)C)nc1 + S → CC(C)(C)S + CC(=O)Oc1cncnc1: ΔH 32.4 kJ/mol
  broken: C-C in CC(=O)Oc1cnc(C(C)(C)C)nc1 416.9, S-H in S 380.5
  formed: C-S in CC(C)(C)S 305.4, C-H in CC(=O)Oc1cncnc1 459.6

CC(=O)Oc1cnc(C=O)nc1 + C → COC(C)=O + O=Cc1ncccn1: ΔH 12.5 kJ/mol
  broken: O-C in CC(=O)Oc1cnc(C=O)nc1 419.1, C-H in C 438.0
  formed: O-C in COC(C)=O 364.8, C-H in O=Cc1ncccn1 479.8